# Bonds broken and formed (calculated, gas phase, 298.15 K, bond dissociation enthalpies in kJ/mol, ±2 kJ/mol)

S=C=NCc1ccncc1 + CCl (chloromethane) -> CN=C=S + ClCc1ccncc1
Broken: N-C in S=C=NCc1ccncc1 254.8, C-Cl in CCl (chloromethane) 349.7
Formed: N-C in CN=C=S 305.2, C-Cl in ClCc1ccncc1 299.2
ΔH = 604.5 - 604.4 = 0.1 kJ/mol